Conformers (calculated, isolated molecules, atoms numbered as in the SMILES, hydrogens last, ±0.1 kcal/mol)

**CC#C/C(O)=C\C(=O)C[C@@H]1CO1**

conformer: shape | relative energy (kcal/mol)
1: C3-C4-O5-H16 -1°; C4-C6-C7-O8 -179°; C6-C7-C9-C10 180°; C7-C9-C10-C11 -95° | 0.00
2: C3-C4-O5-H16 0°; C4-C6-C7-O8 -180°; C6-C7-C9-C10 180°; C7-C9-C10-C11 -96° | 0.12
3: C3-C4-O5-H16 0°; C4-C6-C7-O8 0°; C6-C7-C9-C10 -180°; C7-C9-C10-C11 -95° | 0.37
4: C3-C4-O5-H16 0°; C4-C6-C7-O8 4°; C6-C7-C9-C10 -65°; C7-C9-C10-C11 150° | 0.45
5: C3-C4-O5-H16 -179°; C4-C6-C7-O8 -180°; C6-C7-C9-C10 -180°; C7-C9-C10-C11 -96° | 0.69

**CP(C)c1oc(CN)cc1C(F)(F)F**

1: C1-P2-C4-O5 50°; O5-C6-C7-N8 63°; C6-C7-N8-H23 -61°; C9-C10-C11-F12 -122° | 0.00
2: C1-P2-C4-O5 45°; O5-C6-C7-N8 -65°; C6-C7-N8-H23 -56°; C9-C10-C11-F12 -107° | 0.03
3: C1-P2-C4-O5 -49°; O5-C6-C7-N8 -169°; C6-C7-N8-H23 -171°; C9-C10-C11-F12 -123° | 0.69
4: C1-P2-C4-O5 106°; O5-C6-C7-N8 63°; C6-C7-N8-H23 57°; C9-C10-C11-F12 -14° | 1.43

**CCN(C=O)COc1ccccc1**

1: C1-C2-N3-C4 108°; C2-N3-C4-O5 -179°; C2-N3-C6-O7 -56°; N3-C6-O7-C8 -71°; C6-O7-C8-C9 -9° | 0.00
2: C1-C2-N3-C4 91°; C2-N3-C4-O5 -179°; C2-N3-C6-O7 58°; N3-C6-O7-C8 73°; C6-O7-C8-C9 -173° | 0.00
3: C1-C2-N3-C4 79°; C2-N3-C4-O5 4°; C2-N3-C6-O7 77°; N3-C6-O7-C8 -180°; C6-O7-C8-C9 -179° | 1.21
4: C1-C2-N3-C4 91°; C2-N3-C4-O5 -3°; C2-N3-C6-O7 -75°; N3-C6-O7-C8 175°; C6-O7-C8-C9 -176° | 1.28

**NNc1cc(NS(=O)(=O)[C@@H]2O[C@@H]2/C=N\O)ns1**

1: H18-N1-N2-C3 36°; N1-N2-C3-C4 21°; C4-C5-N6-S7 -49°; C5-N6-S7-O8 57°; N6-S7-C10-O11 167° | 0.00
2: H18-N1-N2-C3 37°; N1-N2-C3-C4 19°; C4-C5-N6-S7 35°; C5-N6-S7-O8 179°; N6-S7-C10-O11 138° | 2.08
3: H18-N1-N2-C3 37°; N1-N2-C3-C4 -164°; C4-C5-N6-S7 35°; C5-N6-S7-O8 175°; N6-S7-C10-O11 -80° | 2.12
4: H18-N1-N2-C3 -144°; N1-N2-C3-C4 17°; C4-C5-N6-S7 -38°; C5-N6-S7-O8 52°; N6-S7-C10-O11 -71° | 3.46
5: H18-N1-N2-C3 38°; N1-N2-C3-C4 -164°; C4-C5-N6-S7 173°; C5-N6-S7-O8 169°; N6-S7-C10-O11 133° | 4.15

**NNc1cc(NS(=O)(=O)[C@@H]2O[C@H]2/C=N/O)ns1**

1: H18-N1-N2-C3 36°; N1-N2-C3-C4 19°; C4-C5-N6-S7 -45°; C5-N6-S7-O8 -177°; N6-S7-C10-O11 51° | 0.00
2: H18-N1-N2-C3 -94°; N1-N2-C3-C4 167°; C4-C5-N6-S7 -44°; C5-N6-S7-O8 -176°; N6-S7-C10-O11 -65° | 0.56
3: H18-N1-N2-C3 93°; N1-N2-C3-C4 -167°; C4-C5-N6-S7 36°; C5-N6-S7-O8 177°; N6-S7-C10-O11 -73° | 0.96
4: H18-N1-N2-C3 38°; N1-N2-C3-C4 -163°; C4-C5-N6-S7 -47°; C5-N6-S7-O8 -171°; N6-S7-C10-O11 161° | 1.61
5: H18-N1-N2-C3 95°; N1-N2-C3-C4 18°; C4-C5-N6-S7 -37°; C5-N6-S7-O8 -174°; N6-S7-C10-O11 -64° | 2.37

**CC(C)[C@@H]1CO[C@H](C2CC2)C1**

1: C1-C2-C4-C5 -60°; O6-C7-C8-C9 -38° | 0.00
2: C1-C2-C4-C5 -59°; O6-C7-C8-C9 152° | 0.18
3: C1-C2-C4-C5 -59°; O6-C7-C8-C9 -78° | 1.48
4: C1-C2-C4-C5 61°; O6-C7-C8-C9 33° | 1.81
5: C1-C2-C4-C5 -58°; O6-C7-C8-C9 153° | 1.91